## Binding of pairs of molecules (calculated, gas phase, best geometry found, against the relaxed molecules far apart, ±0.4 kJ/mol)

pair	binding energy (kJ/mol)	closest contact
C#CCN=C with hydrogen chloride, Cl	33.8	N···H 1.80 Å